**Conformers, computed (gas phase, atoms numbered as in the SMILES, hydrogens last, from a machine-learned potential, ±0.1 kcal/mol)**

CC(C)(C)C(=O)CCC(=O)CN

conformer,shape,relative energy (kcal/mol)
1,C1-C2-C5-O6 -144°; C2-C5-C7-C8 167°; C5-C7-C8-C9 -62°; C7-C8-C9-O10 -31°; C8-C9-C11-N12 176°,0.00
2,C1-C2-C5-O6 -19°; C2-C5-C7-C8 171°; C5-C7-C8-C9 65°; C7-C8-C9-O10 39°; C8-C9-C11-N12 -179°,0.27
3,C1-C2-C5-O6 -100°; C2-C5-C7-C8 -171°; C5-C7-C8-C9 -64°; C7-C8-C9-O10 -46°; C8-C9-C11-N12 -25°,1.43
4,C1-C2-C5-O6 -21°; C2-C5-C7-C8 163°; C5-C7-C8-C9 -66°; C7-C8-C9-O10 -24°; C8-C9-C11-N12 -88°,1.78

C=C/C=C(/C(N)=O)C(=O)[S@](C)=O

conformer,shape,relative energy (kcal/mol)
1,C1-C2-C3-C4 -178°; C3-C4-C5-N6 -160°; C4-C5-N6-H17 34°; C3-C4-C8-O9 -53°; C4-C8-S10-C11 125°; hydrogen bond N6-H···O12 1.80 Å,0.00
2,C1-C2-C3-C4 179°; C3-C4-C5-N6 -40°; C4-C5-N6-H17 -172°; C3-C4-C8-O9 -41°; C4-C8-S10-C11 112°,0.48
3,C1-C2-C3-C4 -180°; C3-C4-C5-N6 37°; C4-C5-N6-H17 33°; C3-C4-C8-O9 36°; C4-C8-S10-C11 133°,1.57
4,C1-C2-C3-C4 178°; C3-C4-C5-N6 168°; C4-C5-N6-H17 -18°; C3-C4-C8-O9 -135°; C4-C8-S10-C11 116°; hydrogen bond N6-H···O9 2.07 Å,1.65

C[C@H]1CCC[C@H](Cc2cccc(O)n2)[C@@H](S)C1

conformer,shape,relative energy (kcal/mol)
1,C5-C6-C7-C8 64°; C6-C7-C8-C9 -118°; C11-C12-O13-H34 -179°; C6-C15-S16-H36 65°,0.00
2,C5-C6-C7-C8 63°; C6-C7-C8-C9 -121°; C11-C12-O13-H34 -179°; C6-C15-S16-H36 -179°,0.82
3,C5-C6-C7-C8 177°; C6-C7-C8-C9 -82°; C11-C12-O13-H34 -179°; C6-C15-S16-H36 -173°,1.71
4,C5-C6-C7-C8 -56°; C6-C7-C8-C9 124°; C11-C12-O13-H34 180°; C6-C15-S16-H36 -67°,2.13
5,C5-C6-C7-C8 55°; C6-C7-C8-C9 -121°; C11-C12-O13-H34 -179°; C6-C15-S16-H36 176°,2.23

C[C@H]1CCC[C@@H](Cc2cccc(O)n2)[C@@H](S)C1

conformer,shape,relative energy (kcal/mol)
1,C5-C6-C7-C8 69°; C6-C7-C8-C9 -90°; C11-C12-O13-H34 179°; C6-C15-S16-H36 71°,0.00
2,C5-C6-C7-C8 -175°; C6-C7-C8-C9 -118°; C11-C12-O13-H34 -180°; C6-C15-S16-H36 74°,0.59
3,C5-C6-C7-C8 -55°; C6-C7-C8-C9 -73°; C11-C12-O13-H34 -180°; C6-C15-S16-H36 77°,0.64
4,C5-C6-C7-C8 -173°; C6-C7-C8-C9 -114°; C11-C12-O13-H34 -179°; C6-C15-S16-H36 72°,0.74
5,C5-C6-C7-C8 -150°; C6-C7-C8-C9 -141°; C11-C12-O13-H34 -179°; C6-C15-S16-H36 -48°,1.37

c1cc2c(c(CCc3cnno3)c1)CCCC2

conformer,shape,relative energy (kcal/mol)
1,C4-C5-C6-C7 -99°; C5-C6-C7-C8 63°; C6-C7-C8-C9 -91°,0.00
2,C4-C5-C6-C7 86°; C5-C6-C7-C8 61°; C6-C7-C8-C9 -113°,0.38
3,C4-C5-C6-C7 -81°; C5-C6-C7-C8 -61°; C6-C7-C8-C9 113°,0.54
4,C4-C5-C6-C7 87°; C5-C6-C7-C8 -180°; C6-C7-C8-C9 -116°,0.87
5,C4-C5-C6-C7 -81°; C5-C6-C7-C8 -179°; C6-C7-C8-C9 -109°,1.27

FC(F)[C@H]1CCC[C@@]2(CCCc3nccc4cnnnc34)CC[C@H]12

conformer,shape,relative energy (kcal/mol)
1,F1-C2-C4-C5 179°; C7-C8-C9-C10 64°; C8-C9-C10-C11 173°; C9-C10-C11-C12 178°; C10-C11-C12-N13 -95°; C2 on C4 equatorial; C9 on C8 axial; C22 on C8 equatorial; C23 on C24 equatorial,0.00
2,F1-C2-C4-C5 177°; C7-C8-C9-C10 67°; C8-C9-C10-C11 171°; C9-C10-C11-C12 -57°; C10-C11-C12-N13 107°; C2 on C4 equatorial; C9 on C8 axial; C22 on C8 equatorial; C23 on C24 equatorial,0.27
3,F1-C2-C4-C5 -65°; C7-C8-C9-C10 50°; C8-C9-C10-C11 57°; C9-C10-C11-C12 179°; C10-C11-C12-N13 -97°; C2 on C4 equatorial; C9 on C8 axial; C22 on C8 equatorial; C23 on C24 equatorial,0.71
4,F1-C2-C4-C5 180°; C7-C8-C9-C10 64°; C8-C9-C10-C11 173°; C9-C10-C11-C12 180°; C10-C11-C12-N13 4°; C2 on C4 equatorial; C9 on C8 axial; C22 on C8 equatorial; C23 on C24 equatorial,1.11
5,F1-C2-C4-C5 62°; C7-C8-C9-C10 51°; C8-C9-C10-C11 56°; C9-C10-C11-C12 67°; C10-C11-C12-N13 22°; C2 on C4 equatorial; C9 on C8 axial; C22 on C8 equatorial; C23 on C24 equatorial,1.29